Electron affinities of radicals (calculated, isolated molecules, 298.15 K, ±0.02 eV):

radical: anion | electron affinity (eV)
- N#Cc1cc2ccc(C([NH])=O)cc2o1: N#Cc1cc2ccc(C([NH-])=O)cc2o1 | 3.444
- O=C[S]: O=C[S-] | 3.038
- COC(=O)[CH]OC(=O)NCC(N)=O: COC(=O)[CH-]OC(=O)NCC(N)=O | 2.222
- COC(=O)COC(=O)[N]CC(N)=O: COC(=O)COC(=O)[N-]CC(N)=O | 3.373
- COC(=O)COC(=O)N[CH]C(N)=O: COC(=O)COC(=O)N[CH-]C(N)=O | 1.552
- COC(=O)COC(=O)NCC([NH])=O: COC(=O)COC(=O)NCC([NH-])=O | 3.439
- O=C[C]1CCCOCC1: O=C[C-]1CCCOCC1 | 1.730
- [O]N=Cc1cnns1: [O-]N=Cc1cnns1 | 2.863